Tautomers (computed, gas phase, 298.15 K, from a machine-learned potential, ±0.5 kcal/mol):

tautomer A: tautomer B, ΔH (A to B) (kcal/mol), ΔG (A to B) (kcal/mol), B at equilibrium (%)
- O=C(CO)NC[N+](=O)[O-]: O=[N+]([O-])CNC(O)=CO, 23.5, 23.8, <1
- O=C(CO)NC[N+](=O)[O-]: O=[N+]([O-])CN=C(O)CO, 13.3, 14.2, <1
- O=C(CO)NC[N+](=O)[O-]: O=CC(O)NC=[N+]([O-])O, 26.3, 26.6, <1
- O=C(CO)NC[N+](=O)[O-]: [O-][N+](O)=CNC(O)=CO, 33.9, 34.4, <1
- CN(C)c1c[nH]c(C2CC2)n1: CN(C)c1cnc(C2CC2)[nH]1, 3.4, 3.4, <1
- NCCNC(=O)CC1CC1: NCCNC(O)=CC1CC1, 22.9, 23.4, <1
- NCCNC(=O)CC1CC1: NCCN=C(O)CC1CC1, 12.8, 13.6, <1
- CS(=O)C(O)=CC(=O)COc1ccccc1: CS(=O)C(O)=CC(O)=COc1ccccc1, 11.5, 10.4, <1
- CS(=O)C(O)=CC(=O)COc1ccccc1: CS(=O)C(=O)CC(=O)COc1ccccc1, -1.2, -2.1, 97
- CS(=O)C(O)=CC(=O)COc1ccccc1: CS(=O)C(=O)C=C(O)COc1ccccc1, -1.5, -2.5, 99
- CS(=O)C(O)=CC(=O)COc1ccccc1: CS(=O)C(=O)CC(O)=COc1ccccc1, 6.8, 5.2, <1
- COC(=O)CC(=O)SCS(C)=O: COC(O)=CC(=O)SCS(C)=O, 7.8, 8.6, <1
- COC(=O)CC(=O)SCS(C)=O: COC(=O)C=C(O)SCS(C)=O, 6.1, 6.9, <1
- CC(=O)Nc1ccc2cccc(N(C)C)c2c1: CC(O)=Nc1ccc2cccc(N(C)C)c2c1, 9.7, 10.4, <1
- CC(=O)Nc1ccc2cccc(N(C)C)c2c1: C=C(O)Nc1ccc2cccc(N(C)C)c2c1, 24.0, 24.6, <1